# Geometry (computed, gas phase, Å, at the energy minimum)

## NNc1nnnn1CO, C2H6N6O

15
C2H6N6O
C -1.42 -0.72 0.54
H 2.36 -0.11 0.78
H 0.07 -0.92 1.68
C 0.19 0.72 -0.77
H -1.16 -1.58 -0.08
N -1.07 2.41 -1.00
N -0.98 0.46 -0.18
N 1.23 -0.19 -0.89
N 0.17 1.92 -1.29
H -2.50 -0.64 0.63
H 2.11 -1.61 0.17
O -0.88 -0.82 1.81
H 1.98 0.24 -1.43
N -1.76 1.56 -0.32
N 1.67 -0.72 0.36

Rotational constants (GHz): 2.392, 1.742, 1.092

## CC(C)(C)/C=C/C=C/C=C\c1ccccc1, C16H20

36
C16H20
H 1.72 -2.34 -1.98
H 3.67 0.53 3.20
H -4.52 0.98 -2.74
H 3.44 -3.28 -0.70
H 4.31 -1.28 4.77
C -2.03 0.95 -1.72
H 4.31 -3.63 3.99
C 3.25 -2.13 1.13
C -3.09 2.32 0.11
C -3.12 1.92 -1.36
C -4.47 1.27 -1.69
C 3.64 -3.14 2.02
H -0.10 -0.79 -2.38
C 3.65 -0.50 2.88
C 4.02 -1.51 3.76
H -2.15 2.81 0.37
C -0.08 -0.49 -1.33
H 3.02 -0.01 0.89
H -1.06 0.75 0.14
C -1.09 0.45 -0.90
H -3.90 3.02 0.32
C -2.95 3.17 -2.23
H -3.22 1.45 0.76
H 0.88 -0.70 0.52
C 0.87 -1.00 -0.52
H -2.03 0.62 -2.75
H -5.28 1.97 -1.50
C 2.86 -2.49 -0.24
C 3.27 -0.80 1.58
H -4.63 0.38 -1.08
H -2.01 3.67 -2.01
C 1.85 -1.97 -0.97
H -2.96 2.91 -3.29
H 3.65 -4.16 1.68
H -3.76 3.87 -2.05
C 4.02 -2.83 3.32

Rotational constants (GHz): 1.211, 0.160, 0.149

## CC(C)(C)/C=C/C=C\C=C/c1ccccc1, C16H20

36
C16H20
H 1.99 -0.56 0.61
H 2.09 0.97 2.44
C -1.32 -3.99 -4.62
C -1.10 -2.12 -3.08
H 1.25 4.35 3.81
H 0.32 2.60 5.33
C -1.83 -3.20 -3.61
H -1.54 2.03 2.93
H 2.57 3.27 3.36
H -1.89 -4.82 -5.01
C -1.69 -1.32 -2.01
C 1.55 3.58 3.11
H 1.62 1.48 4.88
C -0.06 -3.71 -5.15
C 0.15 -1.84 -3.64
H 1.63 -2.39 -5.08
H 0.71 -0.98 -3.29
H -0.61 1.07 1.04
H 0.34 -4.32 -5.95
C 0.61 1.82 4.62
C 0.33 -0.94 -0.59
C 0.96 -0.29 0.41
H -1.68 -0.18 -0.27
C 0.67 -2.63 -4.66
H -2.77 -1.18 -2.07
H -0.88 3.26 1.85
C 0.59 2.38 3.19
H -1.13 3.62 3.56
H -2.81 -3.41 -3.20
C 0.40 0.75 1.25
H 1.55 4.00 2.10
H 0.89 -1.69 -1.14
H -0.07 0.98 4.72
C -1.06 -0.77 -0.95
C 1.08 1.31 2.26
C -0.82 2.85 2.86

Rotational constants (GHz): 1.866, 0.147, 0.142

## CN(C)/C(=N/c1snnc1C(=O)O)[C@H]1CCC[C@H]2NCNC[C@@H]21, C14H22N6O2S

45
C14H22N6O2S
H -1.77 0.93 -0.94
H 0.65 0.23 2.69
N 3.57 -0.52 -2.73
C -1.03 2.44 1.54
C 0.21 3.79 -0.10
H -0.99 3.38 2.08
H -1.15 -0.57 -1.61
O 1.47 -0.42 -4.39
H -0.41 -2.44 -0.06
H 2.19 0.05 1.86
S 4.21 0.48 -0.57
C -0.32 -2.33 2.07
C -0.97 -0.46 0.53
H -0.81 1.65 2.24
C 1.10 -1.80 2.14
C 0.76 1.47 0.13
H -2.05 2.31 1.16
H -2.86 -2.19 1.48
H 1.03 4.29 0.41
H -0.91 -1.90 2.89
H -0.70 4.40 -0.00
N 1.84 1.78 -0.53
H 1.55 -2.02 3.11
N -2.33 -2.54 0.69
C 2.49 0.21 -2.35
N 4.56 -0.50 -1.91
H -3.60 -0.45 -1.49
C 0.48 0.03 0.54
H -1.54 -0.02 1.35
C -3.01 -2.14 -0.52
H -0.34 -3.42 2.20
H -4.02 -2.54 -0.51
H 0.46 3.69 -1.15
H 1.00 -0.56 -0.22
N -0.06 2.48 0.47
C 2.64 0.88 -1.14
C 1.33 0.28 -3.25
C -1.71 -0.14 -0.77
C -0.98 -1.98 0.76
H 1.72 -2.31 1.39
H -2.46 -2.61 -1.36
O 0.32 0.89 -3.00
C 1.16 -0.30 1.88
H 2.35 -0.83 -4.37
N -3.06 -0.69 -0.66

Rotational constants (GHz): 0.317, 0.187, 0.181

## CN(C)/C(=N/c1snnc1C(=O)O)[C@H]1CCC[C@@H]2NCNC[C@H]21, C14H22N6O2S

45
C14H22N6O2S
N 0.87 -3.27 0.94
H -1.04 0.54 -0.53
O -3.51 3.28 -1.07
C -2.55 2.72 -0.32
C 0.91 -1.81 1.00
S -3.37 -0.22 2.17
C -3.02 1.61 0.52
C -0.01 0.36 -0.23
C 1.28 -3.76 -0.36
N 0.48 -3.19 -1.44
H 1.98 2.88 2.99
C 0.81 0.96 -1.37
C 2.52 1.27 1.17
N 1.18 1.52 1.65
H 0.53 -1.48 1.97
H 2.53 0.45 0.47
H 0.72 2.05 -1.34
H 1.72 -1.49 -1.53
H 1.96 -1.51 0.94
N -1.01 1.05 1.91
H 1.04 1.58 3.76
H -0.65 0.98 -2.95
O -1.41 3.11 -0.36
C 0.11 -1.19 -0.15
H -0.91 -1.59 -0.05
H 1.87 0.72 -1.31
H -1.13 -1.26 -2.52
C 0.65 -1.74 -1.47
C -2.27 0.90 1.46
N -4.68 0.30 1.24
C 0.05 1.01 1.14
H 2.94 2.16 0.70
H 0.97 0.63 -3.49
H 0.23 -1.57 -3.57
C -0.06 -1.09 -2.64
H 2.35 -3.51 -0.47
H -0.07 -3.58 1.12
H 0.77 -3.59 -2.33
N -4.33 1.24 0.45
H 1.18 -4.84 -0.38
C 1.09 2.26 2.91
H 3.15 0.99 2.02
C 0.25 0.43 -2.70
H -4.34 2.81 -0.88
H 0.21 2.88 2.91

Rotational constants (GHz): 0.316, 0.190, 0.181

## CN(C)/C(=N\c1snnc1C(=O)O)[C@H]1CCC[C@H]2NCNC[C@H]21, C14H22N6O2S

45
C14H22N6O2S
S 2.23 -3.92 -0.56
H 0.71 3.55 2.65
H 2.00 3.65 -0.24
H -1.21 2.64 1.45
H 1.06 0.29 -1.29
H -3.20 -1.21 -0.81
H 0.64 -0.74 2.96
C -0.22 2.57 0.98
H -2.63 -3.60 0.30
H -3.52 -1.46 0.92
H -2.64 -0.03 0.36
C 1.07 -2.67 -0.75
H 1.75 -0.02 1.82
N -0.13 3.65 0.01
H 0.32 -2.80 -4.34
N 1.14 2.35 -1.57
H 1.83 2.62 1.67
C 0.69 1.42 3.04
H 1.05 4.42 -1.51
N 2.18 -4.39 -2.18
H 0.35 2.31 -2.21
C -0.20 -1.81 -2.84
C 1.07 3.58 -0.82
H -0.17 4.55 0.48
C -0.32 0.07 1.21
C -1.69 -3.22 -0.10
C 0.71 -2.70 -2.11
C -0.17 1.24 0.21
C -0.36 -1.27 0.50
O -0.85 -0.93 -2.33
C -2.80 -1.08 0.19
O -0.28 -2.06 -4.15
H -1.71 -3.34 -1.19
H -0.27 1.48 3.56
N 0.79 -1.82 0.25
H 1.47 1.46 3.81
C 0.83 2.61 2.10
C 0.77 0.11 2.28
N -1.56 -1.84 0.29
H -1.03 1.23 -0.47
H -0.87 -3.81 0.31
H -1.26 0.21 1.74
H 1.98 1.17 -0.09
C 1.07 1.19 -0.68
N 1.36 -3.66 -2.84

Rotational constants (GHz): 0.393, 0.171, 0.160